## Conformers (calculated, isolated molecules, atoms numbered as in the SMILES, hydrogens last, from a machine-learned potential, ±0.1 kcal/mol)

### C=C[C@@H](O/C=C/[C@H]1CO1)C(F)(F)F

conformer,shape,relative energy (kcal/mol)
1,C1-C2-C3-O4 4°; C2-C3-O4-C5 -151°; C3-O4-C5-C6 -168°; C5-C6-C7-C8 -71°; C2-C3-C10-F11 60°,0.00
2,C1-C2-C3-O4 122°; C2-C3-O4-C5 -74°; C3-O4-C5-C6 169°; C5-C6-C7-C8 -71°; C2-C3-C10-F11 61°,0.13
3,C1-C2-C3-O4 130°; C2-C3-O4-C5 -152°; C3-O4-C5-C6 -169°; C5-C6-C7-C8 -71°; C2-C3-C10-F11 -176°,0.35

### C=C[C@@H](O/C=C\[C@@H]1CO1)C(F)(F)F

conformer,shape,relative energy (kcal/mol)
1,C1-C2-C3-O4 124°; C2-C3-O4-C5 -71°; C3-O4-C5-C6 -159°; C5-C6-C7-C8 -149°; C2-C3-C10-F11 -179°,0.00
2,C1-C2-C3-O4 125°; C2-C3-O4-C5 -74°; C3-O4-C5-C6 -175°; C5-C6-C7-C8 -149°; C2-C3-C10-F11 180°,0.03
3,C1-C2-C3-O4 5°; C2-C3-O4-C5 -148°; C3-O4-C5-C6 -162°; C5-C6-C7-C8 -149°; C2-C3-C10-F11 178°,0.04
4,C1-C2-C3-O4 4°; C2-C3-O4-C5 -151°; C3-O4-C5-C6 -171°; C5-C6-C7-C8 -144°; C2-C3-C10-F11 178°,0.07
5,C1-C2-C3-O4 15°; C2-C3-O4-C5 61°; C3-O4-C5-C6 176°; C5-C6-C7-C8 -152°; C2-C3-C10-F11 63°,1.43